**Computed reaction enthalpies from bond strengths (isolated molecules, 298.15 K, bond dissociation enthalpies in kJ/mol, ±2 kJ/mol)**

C#CCOC(=O)CS(C)(=O)=O + hydrogen bromide, Br → CS(=O)(=O)CC(=O)Br + hydroxymethylacetylene, C#CCO: ΔH 62 kJ/mol
  broken: C-O in C#CCOC(=O)CS(C)(=O)=O 425, Br-H in hydrogen bromide, Br 365
  formed: C-Br in CS(=O)(=O)CC(=O)Br 283, O-H in hydroxymethylacetylene, C#CCO 445

C#CCOC(=O)Cc1ccccc1 + hydrogen peroxide, OO → benzyl alcohol, OCc1ccccc1 + C#CCOC(=O)O: ΔH -258 kJ/mol
  broken: C-C in C#CCOC(=O)Cc1ccccc1 340, O-O in hydrogen peroxide, OO 210
  formed: C-O in benzyl alcohol, OCc1ccccc1 340, C-O in C#CCOC(=O)O 468

C=C(C)COC(=O)CC(=O)O + hydrogen, [H][H] → O=CCC(=O)O + C=C(C)CO: ΔH 41 kJ/mol
  broken: C-O in C=C(C)COC(=O)CC(=O)O 423, H-H in hydrogen, [H][H] 435
  formed: C-H in O=CCC(=O)O 377, O-H in C=C(C)CO 440

C=C(C)COC(=O)CCO + hydrogen, [H][H] → isobutene, C=C(C)C + O=C(O)CCO: ΔH -79 kJ/mol
  broken: C-O in C=C(C)COC(=O)CCO 324, H-H in hydrogen, [H][H] 435
  formed: C-H in isobutene, C=C(C)C 372, O-H in O=C(O)CCO 466

C=CCC(=O)OCC(=O)O + hydrogen peroxide, OO → water, O + C=CC(O)C(=O)OCC(=O)O: ΔH -266 kJ/mol
  broken: H-C in C=CCC(=O)OCC(=O)O 348, O-O in hydrogen peroxide, OO 210
  formed: H-O in water, O 496, C-O in C=CC(O)C(=O)OCC(=O)O 328